A distorted molecule, calculated positions (Å) and forces (eV/Å, ±0.009). Atoms in the order of the SMILES, hydrogens last

## C#C[C@H](c1ccccc1)c1ccc([N+](=O)[O-])cc1

Energy above the relaxed shape: 2.86 eV

C1: at (-0.09, 1.88, -3.21); force (0.03, -0.04, 0.05)
C2: at (0.34, 1.29, -2.26); force (-0.08, 0.07, 0.10)
C3: at (0.85, 0.55, -1.10); force (0.24, -0.26, 0.37)
C4: at (0.64, -0.95, -1.27); force (0.01, -0.04, 0.04)
C5: at (-0.65, -1.46, -1.41); force (0.03, 0.01, 0.00)
C6: at (-0.84, -2.83, -1.55); force (-0.05, 0.00, 0.00)
C7: at (0.25, -3.69, -1.55); force (0.02, -0.03, 0.01)
C8: at (1.53, -3.19, -1.41); force (0.00, 0.03, -0.02)
C9: at (1.73, -1.81, -1.27); force (0.03, 0.01, 0.00)
C10: at (0.25, 1.03, 0.22); force (-3.42, 3.45, -4.98)
C11: at (-0.78, 1.96, 0.28); force (-0.84, 0.83, -1.18)
C12: at (-1.31, 2.35, 1.51); force (-0.13, 0.12, 0.01)
C13: at (-0.78, 1.80, 2.66); force (-0.80, 0.63, 1.25)
N14: at (-1.33, 2.21, 3.96); force (-0.23, 0.20, -0.04)
O15: at (-2.25, 3.02, 3.95); force (-0.04, 0.03, 0.08)
O16: at (-0.83, 1.73, 4.96); force (0.05, -0.05, -0.03)
C17: at (0.25, 0.87, 2.64); force (-3.60, 2.89, 5.98)
C18: at (0.52, 0.71, 1.42); force (11.18, -10.13, -1.42)
H19: at (-0.45, 2.40, -4.06); force (0.00, 0.00, -0.02)
H20: at (1.93, 0.73, -1.05); force (0.02, -0.01, 0.07)
H21: at (-1.50, -0.79, -1.41); force (-0.02, 0.01, 0.00)
H22: at (-1.84, -3.22, -1.66); force (0.02, 0.01, 0.00)
H23: at (0.10, -4.76, -1.65); force (0.00, 0.02, 0.00)
H24: at (2.39, -3.85, -1.41); force (0.01, 0.00, 0.01)
H25: at (2.73, -1.42, -1.17); force (-0.03, -0.01, 0.01)
H26: at (-1.17, 2.38, -0.63); force (-0.16, 0.14, 0.01)
H27: at (-2.11, 3.07, 1.57); force (0.03, -0.02, 0.00)
H28: at (0.63, 0.47, 3.56); force (0.27, -0.22, -0.40)
H29: at (1.55, -0.25, 1.36); force (-2.53, 2.37, 0.08)